# Bond dissociation enthalpies of NCC1CCC(N)CC1C(F)(F)F (calculated, gas phase, 298.15 K, ±0.6 kcal/mol)

bond	radicals formed	bond dissociation enthalpy (kcal/mol)
C-N	[NH2] + [CH2]C1CCC(N)CC1C(F)(F)F	86.3
C-C	[CH2]N + NC1CC[CH]C(C(F)(F)F)C1	81.0
C-N	NCC1CC[CH]CC1C(F)(F)F + [NH2]	86.9
C-C	NCC1[CH]CC(N)CC1 + F[C](F)F	99.5
C-F	NCC1CCC(N)CC1[C](F)F + [F]	127.0
N-H	[NH]CC1CCC(N)CC1C(F)(F)F + [H]	99.3
C-H	N[CH]C1CCC(N)CC1C(F)(F)F + [H]	93.4
C-H	NC[C]1CCC(N)CC1C(F)(F)F + [H]	98.0
C-H	NCC1[CH]CC(N)CC1C(F)(F)F + [H]	99.4
C-H	NCC1C[CH]C(N)CC1C(F)(F)F + [H]	100.2
C-H	NCC1CC[C](N)CC1C(F)(F)F + [H]	91.3
N-H	[NH]C1CCC(CN)C(C(F)(F)F)C1 + [H]	100.8
C-H	NCC1CCC(N)[CH]C1C(F)(F)F + [H]	100.6
C-H	NCC1CCC(N)C[C]1C(F)(F)F + [H]	99.0